Calculated torsional energies (gas phase, the rest relaxed at each angle, atoms numbered as in the SMILES, hydrogens last, from a machine-learned potential, ±0.1 kcal/mol)

O=S1(=O)CCC=C1c1ccc(C(F)(F)F)cc1

C6-C7-C8-C9 angle (degrees): torsional energy (kcal/mol)
- 0: 0.5
- 30: 0.0
- 60: 0.7
- 90: 1.7
- 120: 0.7
- 150: 0.0
- 180: 0.5
- 210: 0.0
- 240: 0.7
- 270: 1.7
- 300: 0.7
- 330: 0.0

Cc1ccc(CS)cc1

C4-C5-C6-S7 angle (degrees): torsional energy (kcal/mol)
- 0: 1.3
- 30: 0.7
- 60: 0.1
- 90: 0.1
- 120: 0.1
- 150: 0.6
- 180: 1.3
- 210: 0.6
- 240: 0.1
- 270: 0.1
- 300: 0.1
- 330: 0.7

N#CCN=C=O

C2-C3-N4-C5 angle (degrees): torsional energy (kcal/mol)
- 0: 0.0
- 30: 0.0
- 60: 0.1
- 90: 0.4
- 120: 0.7
- 150: 0.8
- 180: 0.8
- 210: 0.8
- 240: 0.7
- 270: 0.4
- 300: 0.1
- 330: 0.0

C=C(C)/C=C/C1CC1

C1-C2-C4-C5 angle (degrees): torsional energy (kcal/mol)
- 0: 3.7
- 30: 2.9
- 60: 3.6
- 90: 5.7
- 120: 5.2
- 150: 1.8
- 180: 0.0
- 210: 1.8
- 240: 5.2
- 270: 5.7
- 300: 3.6
- 330: 2.9